**Calculated geometry (gas phase, Å, at the energy minimum)**

CC(C)(C)[C@@H]1N[C@@](Cl)(C(C)(C)C)CC1(Br)Br, C12H22Br2ClN

Rotational constants (GHz): 0.376, 0.236, 0.231

38
C12H22Br2ClN
H 2.908 -1.353 1.303
H -0.430 2.199 2.021
H -0.902 2.319 -3.241
H 1.059 -3.762 -0.799
H 0.501 2.979 -2.399
H 1.209 -3.950 1.674
C 0.053 1.488 -0.013
H 0.628 -2.218 -1.548
C 0.170 -0.792 0.665
H -1.677 1.209 1.263
Cl 1.398 2.701 0.109
H 2.963 -2.890 0.447
H -2.314 3.526 -1.536
H -0.860 -1.054 0.391
C 0.692 -2.999 1.807
N 0.654 0.183 -0.311
C -0.180 2.132 -2.446
H 1.659 0.264 -0.238
C 0.974 -2.111 0.597
H -0.373 -3.205 1.911
H -2.227 3.112 0.172
C -1.966 0.829 -1.350
Br 1.609 0.409 2.926
C 2.487 -1.909 0.469
H 2.753 -1.408 -0.462
H -0.921 4.037 -0.579
H 0.389 1.239 -2.701
H -2.646 1.144 -2.141
C -0.927 1.934 -1.128
H -2.572 0.630 -0.465
C -0.603 1.343 1.377
C -1.635 3.230 -0.736
C 0.493 -2.840 -0.663
H -0.563 -3.102 -0.581
C -0.035 0.046 1.948
Br -1.329 -0.717 3.188
H 1.045 -2.549 2.734
H -1.484 -0.095 -1.664

CC(C)(C)[C@@H]1N[C@@H](NO)N[C@@H]2[C@@H](CO)CC[C@@H]21, C12H25N3O2

Rotational constants (GHz): 0.559, 0.367, 0.261

42
C12H25N3O2
C 0.394 -1.693 -0.428
H -0.530 0.216 3.278
H 3.504 2.768 -0.163
H 1.823 3.306 -0.196
C 2.496 2.534 0.180
H -2.158 0.476 -0.111
C 2.053 1.186 -1.855
H 2.863 -0.882 -0.175
O -2.515 1.678 2.934
H 1.285 1.869 -2.224
H -2.743 -3.272 -2.395
H 3.017 1.533 -2.229
C -2.087 -1.688 -0.450
C -0.642 0.499 2.227
N 0.668 0.709 1.661
H -2.135 -0.999 -2.498
H -0.830 -3.029 -1.635
C -0.140 -0.258 -0.489
H -2.269 -0.683 2.030
H -0.749 2.458 2.637
H 2.481 2.568 1.268
C -1.533 -0.391 0.138
C 0.648 0.864 0.200
C 2.071 1.154 -0.328
H 3.225 0.142 1.223
O -3.425 -2.608 -2.282
H 1.241 -0.086 1.912
C -2.817 -1.436 -1.760
H -0.847 -3.421 0.070
H -0.284 0.021 -1.536
N -1.329 1.794 2.132
H 0.833 -1.892 0.549
H 0.074 1.775 0.008
H 1.866 0.200 -2.282
C 3.108 0.131 0.139
H 1.160 -1.881 -1.179
H 4.080 0.383 -0.289
C -0.845 -2.592 -0.633
H -2.804 -2.139 0.240
H -3.633 -0.732 -1.605
H -3.205 1.980 2.340
N -1.371 -0.565 1.579

CC(C)(C)[C@@H]1N[C@H](NO)N[C@@H]2[C@@H](CO)CC[C@@H]21, C12H25N3O2

Rotational constants (GHz): 0.534, 0.385, 0.278

42
C12H25N3O2
H 2.520 -0.072 -1.293
H -2.462 2.618 0.194
H -0.686 -2.685 2.890
H -0.403 1.021 1.604
C -1.960 2.205 -2.242
H 0.505 -1.386 2.741
H -0.981 2.841 -3.795
C -1.144 0.971 0.807
H -2.635 3.062 -2.147
H -2.052 0.548 1.235
H -2.545 1.308 -2.038
C 0.111 1.150 -1.239
H 0.350 -4.226 1.304
H -0.273 3.257 -1.462
H -1.434 -0.293 -0.924
C -0.409 -1.799 2.316
C -0.833 2.347 -1.230
H 0.577 -1.504 -0.994
H 3.279 1.228 2.100
C -0.211 -2.187 0.851
H 0.271 0.765 -2.249
H -1.443 -2.904 -0.794
C -0.601 0.117 -0.349
N 1.571 -0.481 0.563
C -1.542 -2.657 0.265
H -2.316 -1.897 0.367
N 3.489 0.829 0.262
O -1.506 2.068 -3.579
H 2.223 -1.227 0.772
C 0.773 -3.360 0.793
H -1.883 -3.551 0.788
H -0.913 3.146 0.805
H -1.201 -1.064 2.439
H 1.277 2.092 0.156
O 3.204 1.770 1.312
H 0.985 -3.646 -0.238
C 2.236 0.430 -0.354
C -1.398 2.375 0.207
H 1.718 -3.130 1.287
N 1.408 1.558 -0.698
C 0.349 -1.037 -0.018
H 3.983 1.402 -0.413

CC(C)(C)[C@@H]1N[C@@H]2[C@@H](NC/N=C/C3CC3)CC[C@]2(Cl)N1, C15H27ClN4

Rotational constants (GHz): 0.509, 0.186, 0.172

47
C15H27ClN4
H -3.116 -2.477 -3.556
C 0.206 -2.423 -2.631
H -1.747 1.115 0.839
H -2.117 1.987 4.370
N 0.373 -3.201 -1.641
H -2.899 1.239 2.976
H 1.023 -2.991 0.296
C 1.858 1.278 -1.228
H 3.154 -1.818 -0.984
H 1.969 0.760 -2.177
H 0.739 1.637 3.705
H 3.725 0.384 -0.483
N 0.056 2.075 0.262
C 0.298 2.527 3.252
C -1.504 -3.993 -3.748
C -0.770 1.383 1.265
H -0.851 -1.996 -4.474
H -1.065 -4.764 -3.132
C 1.457 -2.927 -0.707
H -0.392 2.866 -0.180
H -2.341 -2.985 -1.974
H -1.501 0.461 3.717
H 2.160 -3.757 -0.797
C -0.894 -2.623 -3.595
H -2.585 3.327 1.530
C -2.274 -2.923 -3.050
N -0.032 0.149 1.485
H 0.772 0.382 2.059
H -1.019 4.158 1.555
H 0.107 3.233 4.060
H -0.194 -0.979 -0.282
H 1.024 2.971 2.571
H -1.818 -4.288 -4.737
C 0.447 1.081 -0.687
H 0.856 -1.561 -2.786
C 1.927 -0.681 0.174
C -1.691 3.517 2.127
C -1.009 2.210 2.529
C 2.708 0.597 -0.153
H -1.994 4.070 3.017
C -1.936 1.423 3.454
Cl -0.760 0.964 -2.065
N 2.163 -1.667 -0.871
H 2.085 2.333 -1.365
H 2.767 1.231 0.733
C 0.461 -0.230 0.157
H 2.175 -1.073 1.170

CC(C)(C)[C@@H]1N[C@H]2CCSC[C@H]21, C10H19NS

Rotational constants (GHz): 1.472, 0.549, 0.478

31
C10H19NS
H 0.681 0.645 -0.845
C -0.963 0.190 0.491
C -0.199 1.002 1.567
H 2.501 -0.714 -1.723
H 2.551 -2.455 -1.434
H 0.124 -0.866 -2.661
H -0.552 0.857 2.589
C 0.457 -2.617 0.302
H 0.248 -2.615 -2.452
H -1.111 -1.743 -1.748
H 1.859 0.732 1.212
H 2.849 -1.336 -0.102
H -1.355 -0.711 0.966
H -2.249 0.250 -1.238
H -1.156 4.233 0.643
C -2.071 0.821 -0.328
C 2.256 -1.497 -1.004
H 0.306 2.992 2.198
H 0.779 -3.571 -0.119
S -1.745 2.518 -0.856
C 0.426 -0.119 -0.097
C -0.042 -1.686 -1.960
H -3.000 0.821 0.246
H 0.975 -2.457 1.246
N 1.002 0.192 1.239
H -2.139 3.016 1.455
H 0.746 2.640 0.530
C -1.300 3.162 0.770
C -0.031 2.497 1.284
H -0.611 -2.693 0.506
C 0.763 -1.489 -0.678

CC(C)(C)[C@H]1NC[C@@H]([C@@](C)(C#N)CO)CN1, C12H23N3O

Rotational constants (GHz): 0.983, 0.333, 0.325

39
C12H23N3O
H -2.812 -1.233 3.258
C -1.761 -1.274 1.375
C 1.344 1.350 -1.525
C -2.727 -0.373 0.606
C -0.314 -1.091 0.885
C 2.094 1.311 -2.865
H -1.074 -1.467 3.434
H 2.187 -0.485 1.342
H 2.028 1.262 1.219
C 1.616 0.323 0.857
H 1.757 2.110 -3.518
N -1.210 1.399 -2.140
O 1.323 3.806 -1.662
H 0.370 3.862 -1.774
H -2.068 -3.034 0.146
H -2.399 0.665 0.625
H 1.779 -1.984 -0.628
H 3.160 1.441 -2.678
H 1.031 2.752 0.093
C -2.156 -2.737 1.188
H -1.517 -3.392 1.784
C -1.840 -0.935 2.865
H 0.308 -1.844 1.401
C 1.606 2.701 -0.832
N -0.197 -1.370 -0.530
H 1.941 0.358 -3.368
C -0.097 1.325 -1.832
H 1.137 -1.315 -2.118
C 1.807 0.156 -0.648
H 2.883 0.074 -0.832
N 0.199 0.253 1.185
H 2.668 2.761 -0.593
H -1.734 0.135 3.049
H 0.079 0.449 2.170
H -2.824 -0.679 -0.436
C 1.156 -1.184 -1.036
H -3.719 -0.434 1.055
H -0.837 -0.772 -1.034
H -3.187 -2.887 1.511